# Bonds broken and formed, calculated (gas phase, 298.15 K, bond dissociation enthalpies in kJ/mol, ±3 kJ/mol)

CC(C)C1=CCCC1c1ccncc1 + chlorine, ClCl → CC(CCl)C1=CCCC1c1ccncc1 + hydrogen chloride, Cl
Broken: C-H in CC(C)C1=CCCC1c1ccncc1 427, Cl-Cl in chlorine, ClCl 242
Formed: C-Cl in CC(CCl)C1=CCCC1c1ccncc1 357, H-Cl in hydrogen chloride, Cl 431
ΔH = 669 - 788 = -119 kJ/mol